Bond lengths and angles (calculated, isolated molecules, atoms numbered as in the SMILES, hydrogens last):

CO[C@@H]1CCC[C@@H]1NC(=O)[C@@H]1CCCCNC1:

bond	length (Å)
C1-O2	1.410
O2-C3	1.423
C3-C4	1.533
C4-C5	1.551
C5-C6	1.532
C6-C7	1.529
C7-N8	1.439
N8-C9	1.355
C9=O10	1.223
C9-C11	1.516
C11-C12	1.529
C12-C13	1.528
C13-C14	1.529
C14-C15	1.528
C15-N16	1.458
N16-C17	1.458
C7-C3	1.524
C17-C11	1.534
C1-H18	1.086
C1-H19	1.094
C1-H20	1.093
C3-H21	1.095
C4-H22	1.089
C4-H23	1.089
C5-H24	1.087
C5-H25	1.089
C6-H26	1.088
C6-H27	1.090
C7-H28	1.091
N8-H29	1.005
C11-H30	1.093
C12-H31	1.093
C12-H32	1.093
C13-H33	1.091
C13-H34	1.092
C14-H35	1.091
C14-H36	1.092
C15-H37	1.091
C15-H38	1.099
N16-H39	1.008
C17-H40	1.095
C17-H41	1.091

angle	value (degrees)
C1-O2-C3	112.8
O2-C3-C4	112.2
O2-C3-C7	106.4
C4-C3-C7	103.7
C3-C4-C5	106.1
C4-C5-C6	105.6
C5-C6-C7	102.9
C6-C7-N8	115.9
C6-C7-C3	103.1
N8-C7-C3	112.1
C7-N8-C9	122.3
N8-C9-O10	122.5
N8-C9-C11	115.7
O10-C9-C11	121.8

CO[C@@H]1CCC[C@@H]1NC(=O)OB(O)c1cc(C)ccc1CN:

bond	length (Å)
C1-O2	1.411
O2-C3	1.422
C3-C4	1.539
C4-C5	1.547
C5-C6	1.527
C6-C7	1.527
C7-N8	1.440
N8-C9	1.339
C9=O10	1.222
C9-O11	1.352
O11-B12	1.408
B12-O13	1.346
B12-C14	1.561
C14:C15	1.402
C15:C16	1.393
C16-C17	1.503
C16:C18	1.391
C18:C19	1.390
C19:C20	1.394
C20-C21	1.514
C21-N22	1.462
C7-C3	1.528
C20:C14	1.412
C1-H23	1.093
C1-H24	1.094
C1-H25	1.086
C3-H26	1.094
C4-H27	1.089
C4-H28	1.089
C5-H29	1.087
C5-H30	1.090
C6-H31	1.091
C6-H32	1.088
C7-H33	1.091
N8-H34	1.005
O13-H35	0.975
C15-H36	1.083
C17-H37	1.091
C17-H38	1.089
C17-H39	1.089
C18-H40	1.083
C19-H41	1.083
C21-H42	1.091
C21-H43	1.087
N22-H44	1.012
N22-H45	1.011

angle	value (degrees)
C1-O2-C3	112.6
O2-C3-C4	112.3
O2-C3-C7	106.5
C4-C3-C7	104.2
C3-C4-C5	106.3
C4-C5-C6	104.9
C5-C6-C7	101.9
C6-C7-N8	116.2
C6-C7-C3	103.5
N8-C7-C3	111.4
C7-N8-C9	122.1
N8-C9-O10	124.4
N8-C9-O11	111.1
O10-C9-O11	124.5